# Bond dissociation enthalpies (computed, isolated molecules, 298.15 K, some bonds left out, machine-learned potential, ±2 kJ/mol)

## C=CCCCCC(N)=O

bond: radicals formed; bond dissociation enthalpy (kJ/mol)
N-H: C=CCCCCC([NH])=O + [H] (hydrogen atom); 469
C-H: [CH]=CCCCCC(N)=O + [H] (hydrogen atom); 465
C-H: C=[C]CCCCC(N)=O + [H] (hydrogen atom); 450
C-C: [CH]=C (vinyl radical) + [CH2]CCCC(N)=O; 420
C-H: C=CC[CH]CCC(N)=O + [H] (hydrogen atom); 417
C-N: C=CCCCC[C]=O + [NH2] (amino radical); 413
C-H: C=CCC[CH]CC(N)=O + [H] (hydrogen atom); 412
C-H: C=CCCC[CH]C(N)=O + [H] (hydrogen atom); 394
C-C: [CH2]CC=C + [CH2]CC(N)=O; 375
C-C: [CH2]CCCC=C + N[C]=O; 367
C-C: [CH2]CCC=C + [CH2]C(N)=O; 362
C-H: C=C[CH]CCCC(N)=O + [H] (hydrogen atom); 354
C-C: [CH2]C=C (allyl radical) + [CH2]CCC(N)=O; 314

## CC(=O)NC1CCCCC1S(C)(=O)=O

N-H: CC(=O)[N]C1CCCCC1S(C)(=O)=O + [H] (hydrogen atom); 451
C-H: [CH2]S(=O)(=O)C1CCCCC1NC(C)=O + [H] (hydrogen atom); 438
C-H: CC(=O)NC1[CH]CCCC1S(C)(=O)=O + [H] (hydrogen atom); 422
C-H: CC(=O)NC1CC[CH]CC1S(C)(=O)=O + [H] (hydrogen atom); 416
C-H: CC(=O)NC1C[CH]CCC1S(C)(=O)=O + [H] (hydrogen atom); 416
C-H: CC(=O)NC1CCC[CH]C1S(C)(=O)=O + [H] (hydrogen atom); 414
C-H: [CH2]C(=O)NC1CCCCC1S(C)(=O)=O + [H] (hydrogen atom); 411
C-N: CC([NH])=O + CS(=O)(=O)C1[CH]CCCC1; 409
C-H: CC(=O)NC1CCCC[C]1S(C)(=O)=O + [H] (hydrogen atom); 407
C-N: C[C]=O (acetyl radical) + CS(=O)(=O)C1CCCCC1[NH]; 406
C-H: CC(=O)N[C]1CCCCC1S(C)(=O)=O + [H] (hydrogen atom); 393
C-C: [CH3] (methyl radical) + CS(=O)(=O)C1CCCCC1N[C]=O; 374
C-S: CC(=O)NC1[CH]CCCC1 + C[S](=O)=O; 307
C-S: CC(=O)NC1CCCCC1[S](=O)=O + [CH3] (methyl radical); 300

## C#Cc1ccc(Cl)s1

C-C: [C]#C + Clc1cc[c]s1; 603
C-H: [C]#Cc1ccc(Cl)s1 + [H] (hydrogen atom); 528
C-H: C#Cc1c[c]c(Cl)s1 + [H] (hydrogen atom); 491
C-H: C#Cc1[c]cc(Cl)s1 + [H] (hydrogen atom); 487
C-Cl: C#Cc1cc[c]s1 + [Cl] (chlorine atom); 408

## Cc1nnc(C=NO)[nH]1

C-C: Cc1nn[c][nH]1 + [CH]=NO; 506
C-C: [CH3] (methyl radical) + ON=Cc1nn[c][nH]1; 474
C-H: Cc1nnc([C]=NO)[nH]1 + [H] (hydrogen atom); 459
C-H: [CH2]c1nnc(C=NO)[nH]1 + [H] (hydrogen atom); 384
O-H: Cc1nnc(C=N[O])[nH]1 + [H] (hydrogen atom); 355
N-O: Cc1nnc(C=[N])[nH]1 + [OH] (hydroxyl radical); 271

## CC1CCC(N)CC1

C-H: [CH2]C1CCC(N)CC1 + [H] (hydrogen atom); 426
N-H: CC1CCC([NH])CC1 + [H] (hydrogen atom); 422
C-H: CC1C[CH]C(N)CC1 + [H] (hydrogen atom); 418
C-H: CC1[CH]CC(N)CC1 + [H] (hydrogen atom); 416
C-H: C[C]1CCC(N)CC1 + [H] (hydrogen atom); 407
C-H: CC1CC[C](N)CC1 + [H] (hydrogen atom); 381
C-C: [CH3] (methyl radical) + NC1CC[CH]CC1; 374
C-N: CC1CC[CH]CC1 + [NH2] (amino radical); 363

## O=[N+]([O-])N1CCN(O)CC1

C-H: O=[N+]([O-])N1C[CH]N(O)CC1 + [H] (hydrogen atom); 404
C-H: O=[N+]([O-])N1[CH]CN(O)CC1 + [H] (hydrogen atom); 394
O-H: [O]N1CCN([N+](=O)[O-])CC1 + [H] (hydrogen atom); 318
N-O: O=[N+]([O-])N1CC[N]CC1 + [OH] (hydroxyl radical); 264
N-N: O=[N+][O-] + ON1CC[N]CC1; 199

## CC(CO)c1cccs1

C-H: CC(CO)c1cc[c]s1 + [H] (hydrogen atom); 490
C-H: CC(CO)c1[c]ccs1 + [H] (hydrogen atom); 482
C-H: CC(CO)c1c[c]cs1 + [H] (hydrogen atom); 480
C-C: C[CH]CO + [c]1cccs1; 451
O-H: CC(C[O])c1cccs1 + [H] (hydrogen atom); 441
C-H: [CH2]C(CO)c1cccs1 + [H] (hydrogen atom); 423
C-O: [CH2]C(C)c1cccs1 + [OH] (hydroxyl radical); 400
C-H: CC([CH]O)c1cccs1 + [H] (hydrogen atom); 397
C-H: C[C](CO)c1cccs1 + [H] (hydrogen atom); 355
C-C: [CH3] (methyl radical) + OC[CH]c1cccs1; 317
C-C: C[CH]c1cccs1 + [CH2]O; 300

## CC(C)(C)CNC(=O)OCC=O

N-H: CC(C)(C)C[N]C(=O)OCC=O + [H] (hydrogen atom); 451
C-N: CC(C)(C)C[NH] + O=[C]OCC=O; 437
C-H: [CH2]C(C)(C)CNC(=O)OCC=O + [H] (hydrogen atom); 429
C-O: CC(C)(C)CN[C]=O + [O]CC=O; 419
C-N: [CH2]C(C)(C)C + [NH]C(=O)OCC=O; 414
C-H: CC(C)(C)[CH]NC(=O)OCC=O + [H] (hydrogen atom); 402
C-H: CC(C)(C)CNC(=O)OC[C]=O + [H] (hydrogen atom); 375
C-C: [CH3] (methyl radical) + C[C](C)CNC(=O)OCC=O; 369
C-H: CC(C)(C)CNC(=O)O[CH]C=O + [H] (hydrogen atom); 367
C-C: C[C](C)C (tert-butyl radical) + [CH2]NC(=O)OCC=O; 347
C-C: [CH2]OC(=O)NCC(C)(C)C + [CH]=O (formyl radical); 341
C-O: CC(C)(C)CNC([O])=O + [CH2]C=O; 337